## Calculated conformers (isolated molecules, atoms numbered as in the SMILES, hydrogens last, machine-learned potential, ±0.4 kJ/mol)

### CC(=O)NC/C(C=O)=N/O

| conformer | shape | ΔE (kJ/mol) |
| --- | --- | --- |
| 1 | C1-C2-N4-C5 176°; C2-N4-C5-C6 -67°; N4-C5-C6-C7 95°; C5-C6-C7-O8 -176°; C6-N9-O10-H18 -1°; hydrogen bond O10-H···O8 1.69 Å | 0.00 |
| 2 | C1-C2-N4-C5 178°; C2-N4-C5-C6 112°; N4-C5-C6-C7 58°; C5-C6-C7-O8 0°; C6-N9-O10-H18 -179° | 0.56 |
| 3 | C1-C2-N4-C5 -174°; C2-N4-C5-C6 94°; N4-C5-C6-C7 59°; C5-C6-C7-O8 1°; C6-N9-O10-H18 -179° | 0.64 |
| 4 | C1-C2-N4-C5 -179°; C2-N4-C5-C6 178°; N4-C5-C6-C7 -179°; C5-C6-C7-O8 1°; C6-N9-O10-H18 180° | 3.58 |

### CC(=O)NC/C(C=O)=N\O

| conformer | shape | ΔE (kJ/mol) |
| --- | --- | --- |
| 1 | C1-C2-N4-C5 179°; C2-N4-C5-C6 -82°; N4-C5-C6-C7 -86°; C5-C6-C7-O8 6°; C6-N9-O10-H18 -24°; hydrogen bond O10-H···O3 1.74 Å | 0.00 |
| 2 | C1-C2-N4-C5 179°; C2-N4-C5-C6 -82°; N4-C5-C6-C7 -86°; C5-C6-C7-O8 7°; C6-N9-O10-H18 -24°; hydrogen bond O10-H···O3 1.73 Å | 0.00 |
| 3 | C1-C2-N4-C5 178°; C2-N4-C5-C6 -102°; N4-C5-C6-C7 -49°; C5-C6-C7-O8 -3°; C6-N9-O10-H18 -177° | 7.88 |
| 4 | C1-C2-N4-C5 170°; C2-N4-C5-C6 -82°; N4-C5-C6-C7 -51°; C5-C6-C7-O8 -4°; C6-N9-O10-H18 -177° | 8.08 |
| 5 | C1-C2-N4-C5 178°; C2-N4-C5-C6 121°; N4-C5-C6-C7 -122°; C5-C6-C7-O8 -3°; C6-N9-O10-H18 178°; hydrogen bond N4-H···O10 2.30 Å | 13.62 |